# Bonds broken and formed (computed, isolated molecules, 298.15 K, bond dissociation enthalpies in kJ/mol, machine-learned potential, ±2 kJ/mol)

CC(C)n1nnc(Cl)n1 + methane (C) -> Cc1nnn(C(C)C)n1 + hydrogen chloride (Cl); broken C-Cl in CC(C)n1nnc(Cl)n1 423.3, C-H in methane (C) 438.0; formed C-C in Cc1nnn(C(C)C)n1 478.9, Cl-H in hydrogen chloride (Cl) 431.1; ΔH 861.3 - 910.0 = -48.7 kJ/mol